Geometry and vibrations, computed (gas phase, Å, at the energy minimum)

CN(C)[C@H]1CCC[C@](CCC(N)=O)(OCCF)[C@@]1(S)/C=N\O, C14H26FN3O3S

48
CN(C)[C@H]1CCC[C@](CCC(N)=O)(OCCF)[C@@]1(S)/C=N\O
C -2.760 -2.348 1.416
N -2.626 -1.108 0.669
C -3.792 -0.262 0.856
C -1.380 -0.365 0.863
C -1.049 -0.052 2.323
C 0.109 0.930 2.401
C 1.307 0.442 1.597
C 0.985 0.136 0.122
C 2.306 -0.265 -0.552
C 2.321 -0.470 -2.066
C 2.090 0.798 -2.860
N 1.059 0.752 -3.747
O 2.827 1.766 -2.761
O 0.417 1.274 -0.526
C 1.081 2.517 -0.342
C 0.408 3.480 -1.291
F 0.807 4.767 -0.964
C -0.146 -0.967 0.092
S -0.737 -1.354 -1.607
C 0.347 -2.216 0.799
N 1.051 -3.216 0.427
O 1.496 -3.156 -0.891
H -1.967 -3.042 1.150
H -2.758 -2.201 2.504
H -3.708 -2.811 1.145
H -3.936 0.058 1.897
H -4.682 -0.811 0.551
H -3.704 0.625 0.231
H -1.543 0.589 0.360
H -1.934 0.380 2.794
H -0.814 -0.955 2.888
H 0.405 1.090 3.438
H -0.225 1.895 2.015
H 2.109 1.180 1.627
H 1.716 -0.464 2.049
H 2.670 -1.174 -0.076
H 3.032 0.516 -0.318
H 3.327 -0.796 -2.335
H 1.642 -1.257 -2.374
H 0.295 0.129 -3.543
H 0.837 1.615 -4.212
H 2.142 2.449 -0.579
H 0.959 2.891 0.677
H 0.703 3.286 -2.319
H -0.675 3.421 -1.188
H -2.021 -1.367 -1.189
H 0.068 -2.328 1.837
H 1.940 -4.002 -0.991

Vibrational wavenumbers, cm⁻¹: 42, 49, 53, 74, 77, 91, 102, 111, 135, 144, 156, 173, 189, 200, 203, 218, 229, 237, 256, 263, 271, 287, 305, 330, 342, 357, 369, 395, 400, 409, 441, 450, 456, 495, 498, 502, 520, 550, 555, 577, 597, 632, 665, 726, 740, 776, 808, 817, 838, 873, 898, 910, 922, 927, 936, 942, 978, 999, 1011, 1037, 1042, 1069, 1070, 1077, 1089, 1104, 1115, 1119, 1123, 1123, 1138, 1158, 1173, 1183, 1194, 1197, 1232, 1250, 1252, 1271, 1273, 1309, 1310, 1318, 1341, 1353, 1368, 1373, 1375, 1380, 1393, 1396, 1402, 1428, 1429, 1447, 1454, 1477, 1484, 1493, 1496, 1497, 1501, 1508, 1512, 1516, 1519, 1527, 1532, 1637, 1692, 1756, 2551, 2965, 2975, 3036, 3044, 3045, 3049, 3053, 3062, 3069, 3072, 3076, 3083, 3087, 3089, 3099, 3104, 3110, 3123, 3136, 3145, 3157, 3185, 3559, 3691, 3830
Zero-point energy: 256.5 kcal/mol
Entropy at 298.15 K (vibrations below 60 cm^-1 counted as 60): 667.6 J/(mol K)
Rotational constants (GHz): 0.345, 0.225, 0.182

CN(C)[C@H]1CCC[C@@](CCC(N)=O)(OCCF)[C@]1(S)/C=N/O, C14H26FN3O3S

48
CN(C)[C@H]1CCC[C@@](CCC(N)=O)(OCCF)[C@]1(S)/C=N/O
C 2.767 -1.576 -0.408
N 2.660 -0.237 0.148
C 3.994 0.321 0.321
C 1.776 0.713 -0.543
C 1.373 0.407 -1.993
C 0.192 -0.544 -2.163
C -0.999 -0.120 -1.308
C -0.622 0.007 0.176
C -1.809 0.342 1.087
C -3.060 -0.493 0.841
C -3.990 -0.072 -0.283
N -3.939 1.236 -0.672
O -4.798 -0.851 -0.751
O -0.149 -1.315 0.456
C 0.217 -1.751 1.754
C -0.005 -3.247 1.735
F 0.419 -3.774 2.945
C 0.510 1.071 0.299
S 1.137 1.294 2.018
C 0.127 2.466 -0.128
N -1.045 2.860 -0.435
O -1.018 4.230 -0.752
H 1.789 -2.035 -0.483
H 3.251 -1.595 -1.395
H 3.376 -2.175 0.268
H 3.936 1.271 0.847
H 4.591 -0.364 0.922
H 4.514 0.475 -0.637
H 2.342 1.647 -0.582
H 1.103 1.364 -2.448
H 2.246 0.048 -2.540
H 0.471 -1.564 -1.914
H -0.109 -0.547 -3.211
H -1.788 -0.867 -1.395
H -1.395 0.826 -1.669
H -2.037 1.402 1.020
H -1.487 0.194 2.116
H -2.808 -1.538 0.661
H -3.681 -0.479 1.739
H -3.107 1.784 -0.526
H -4.505 1.460 -1.472
H -0.390 -1.304 2.540
H 1.263 -1.524 1.958
H 0.572 -3.715 0.938
H -1.060 -3.486 1.608
H 0.170 2.142 2.398
H 0.942 3.188 -0.141
H -1.937 4.426 -0.950

Vibrational wavenumbers, cm⁻¹: 35, 45, 49, 70, 76, 90, 93, 108, 111, 140, 151, 166, 176, 183, 196, 209, 235, 248, 269, 272, 285, 301, 316, 327, 334, 347, 359, 363, 367, 388, 416, 429, 459, 465, 478, 486, 522, 529, 546, 568, 578, 604, 669, 702, 734, 788, 806, 807, 824, 865, 879, 899, 912, 933, 941, 974, 982, 989, 1011, 1045, 1065, 1070, 1075, 1085, 1098, 1111, 1115, 1121, 1125, 1131, 1154, 1170, 1174, 1182, 1192, 1210, 1228, 1244, 1254, 1269, 1290, 1302, 1307, 1312, 1327, 1347, 1354, 1360, 1378, 1386, 1390, 1395, 1402, 1432, 1439, 1444, 1453, 1467, 1478, 1483, 1491, 1501, 1506, 1508, 1510, 1520, 1524, 1535, 1538, 1654, 1682, 1760, 2678, 2947, 2962, 3020, 3034, 3053, 3057, 3057, 3065, 3073, 3078, 3080, 3082, 3088, 3104, 3106, 3110, 3123, 3128, 3130, 3134, 3141, 3183, 3552, 3687, 3837
Zero-point energy: 256.2 kcal/mol
Entropy at 298.15 K (vibrations below 60 cm^-1 counted as 60): 676.0 J/(mol K)
Rotational constants (GHz): 0.297, 0.235, 0.171

O=C(OCCCO)c1sccc1O, C8H10O4S

23
O=C(OCCCO)c1sccc1O
O -0.801 0.070 -1.158
C 0.085 0.464 -0.404
O -0.137 1.074 0.756
C -1.512 1.321 1.132
C -2.030 0.239 2.054
C -2.128 -1.132 1.403
O -2.981 -1.134 0.277
C 1.482 0.300 -0.719
S 2.798 0.822 0.262
C 3.923 0.228 -0.878
C 3.340 -0.348 -1.970
C 1.925 -0.307 -1.881
O 1.134 -0.808 -2.834
H -1.483 2.282 1.638
H -2.115 1.404 0.232
H -1.391 0.180 2.937
H -3.026 0.545 2.382
H -2.548 -1.838 2.118
H -1.131 -1.497 1.136
H -2.475 -0.764 -0.454
H 4.978 0.333 -0.685
H 3.873 -0.779 -2.801
H 0.217 -0.654 -2.542

Vibrational wavenumbers, cm⁻¹: 38, 54, 97, 131, 142, 180, 204, 248, 276, 299, 358, 415, 454, 470, 485, 547, 561, 594, 664, 688, 724, 748, 771, 802, 819, 852, 864, 901, 938, 1005, 1047, 1070, 1111, 1114, 1123, 1151, 1219, 1248, 1277, 1328, 1334, 1379, 1405, 1411, 1433, 1440, 1462, 1471, 1506, 1517, 1523, 1600, 1692, 3017, 3042, 3089, 3097, 3102, 3153, 3235, 3254, 3572, 3770
Zero-point energy: 112.3 kcal/mol
Entropy at 298.15 K (vibrations below 60 cm^-1 counted as 60): 459.4 J/(mol K)
Rotational constants (GHz): 1.379, 0.430, 0.357

COC(=O)[C@H]1C[C@@H](SC)OC1=O, C7H10O4S

22
COC(=O)[C@H]1C[C@@H](SC)OC1=O
C -4.165 -0.916 0.261
O -2.852 -0.717 0.804
C -1.878 -0.704 -0.106
O -2.035 -0.910 -1.281
C -0.548 -0.375 0.528
C 0.659 -0.939 -0.201
C 1.726 0.120 0.058
S 2.878 0.220 -1.297
C 4.057 1.383 -0.587
O 1.007 1.361 0.227
C -0.304 1.134 0.478
O -1.098 2.009 0.636
H -4.406 -0.110 -0.426
H -4.834 -0.909 1.113
H -4.215 -1.865 -0.264
H -0.573 -0.654 1.582
H 0.434 -0.992 -1.267
H 0.969 -1.919 0.147
H 2.272 -0.058 0.986
H 4.515 0.969 0.308
H 4.826 1.546 -1.337
H 3.567 2.326 -0.362

Vibrational wavenumbers, cm⁻¹: 38, 45, 71, 100, 105, 155, 159, 171, 214, 228, 254, 343, 352, 423, 508, 547, 612, 685, 705, 739, 785, 836, 862, 959, 962, 982, 987, 1022, 1031, 1070, 1116, 1173, 1186, 1200, 1213, 1232, 1284, 1300, 1338, 1356, 1363, 1400, 1477, 1481, 1493, 1498, 1500, 1507, 1800, 1852, 3051, 3058, 3070, 3074, 3084, 3144, 3147, 3155, 3157, 3188
Zero-point energy: 107.0 kcal/mol
Entropy at 298.15 K (vibrations below 60 cm^-1 counted as 60): 474.5 J/(mol K)
Rotational constants (GHz): 2.146, 0.407, 0.368

CS(=O)(=O)/C=N/C(=O)CCC#N, C6H8N2O3S

20
CS(=O)(=O)/C=N/C(=O)CCC#N
C -2.613 -1.350 -1.694
S -1.936 0.068 -2.482
O -1.530 -0.274 -3.810
O -2.788 1.194 -2.249
C -0.435 0.387 -1.581
N -0.141 -0.287 -0.553
C 1.107 0.016 0.069
O 2.142 0.041 -0.545
C 0.989 0.219 1.553
C 2.344 0.537 2.174
C 2.226 0.730 3.618
N 2.103 0.877 4.758
H -1.911 -2.174 -1.774
H -2.839 -1.115 -0.659
H -3.523 -1.562 -2.251
H 0.167 1.192 -2.009
H 0.557 -0.684 1.984
H 0.269 1.018 1.740
H 3.048 -0.270 1.980
H 2.766 1.437 1.730

Vibrational wavenumbers, cm⁻¹: 19, 49, 58, 69, 96, 137, 143, 194, 201, 251, 286, 305, 359, 365, 434, 469, 517, 544, 581, 673, 720, 791, 862, 907, 946, 972, 978, 982, 1046, 1068, 1137, 1180, 1198, 1307, 1316, 1328, 1358, 1386, 1416, 1453, 1458, 1465, 1481, 1686, 1784, 2303, 3059, 3070, 3084, 3085, 3101, 3132, 3174, 3194
Zero-point energy: 90.3 kcal/mol
Entropy at 298.15 K (vibrations below 60 cm^-1 counted as 60): 488.0 J/(mol K)
Rotational constants (GHz): 2.242, 0.289, 0.274

CS(=O)(=O)/C=N\C(=O)CCC#N, C6H8N2O3S

20
CS(=O)(=O)/C=N\C(=O)CCC#N
C 2.373 -0.963 1.446
S 0.756 -1.615 1.203
O 0.634 -2.863 1.891
O 0.421 -1.497 -0.188
C -0.308 -0.444 2.082
N -0.742 0.620 1.570
C -0.345 1.067 0.285
O 0.708 1.634 0.129
C -1.402 0.905 -0.772
C -0.776 0.993 -2.160
C -1.797 0.895 -3.201
N -2.624 0.818 -4.005
H 3.048 -1.652 0.943
H 2.585 -0.936 2.512
H 2.412 0.028 0.998
H -0.592 -0.755 3.083
H -2.143 1.694 -0.626
H -1.910 -0.047 -0.630
H -0.056 0.186 -2.289
H -0.241 1.934 -2.273

Vibrational wavenumbers, cm⁻¹: 36, 56, 64, 103, 127, 144, 170, 198, 228, 248, 313, 332, 367, 396, 455, 501, 516, 540, 628, 658, 730, 792, 797, 864, 899, 968, 983, 988, 1043, 1066, 1133, 1179, 1204, 1295, 1317, 1332, 1355, 1387, 1414, 1455, 1465, 1466, 1485, 1705, 1775, 2301, 3052, 3062, 3082, 3118, 3136, 3144, 3162, 3172
Zero-point energy: 90.6 kcal/mol
Entropy at 298.15 K (vibrations below 60 cm^-1 counted as 60): 474.6 J/(mol K)
Rotational constants (GHz): 1.636, 0.447, 0.414